Calculated positions (Å) and forces (eV/Å, ±0.009), a distorted molecule. Atoms in the order of the SMILES, hydrogens last

CP(C)CC(=O)C(=O)CCC(=O)O

Energy above the relaxed shape: 2.261 eV

atom x y z Fx Fy Fz
C1 -0.021 0.910 -1.895 -5.006 -2.901 -1.976
P2 -0.028 -0.940 -2.412 2.093 1.940 -1.475
C3 -1.418 -0.942 -3.523 -3.976 0.644 0.187
C4 -0.829 -1.710 -1.086 3.669 -2.186 2.800
C5 0.145 -1.813 0.199 -7.071 6.813 -2.495
O6 0.951 -2.570 0.380 5.834 -5.820 1.258
C7 -0.105 -0.583 1.206 5.724 -5.161 -0.414
O8 -1.059 0.036 1.131 -4.903 3.826 0.067
C9 1.036 -0.529 2.206 1.088 1.152 -1.146
C10 0.983 0.754 2.963 -4.007 0.378 1.526
C11 1.089 2.011 2.136 0.658 -1.038 -0.619
O12 1.493 2.028 1.005 -0.009 -0.061 -0.717
O13 0.835 3.107 2.815 -0.442 1.303 0.747
H14 0.073 1.433 -2.804 0.889 0.928 -0.753
H15 -1.088 1.112 -1.563 1.150 -0.099 -0.067
H16 0.607 1.028 -1.129 2.721 1.054 2.536
H17 -2.460 -0.516 -3.064 2.405 -0.779 -0.701
H18 -1.296 -0.394 -4.427 0.554 0.876 -0.583
H19 -1.726 -1.905 -3.928 0.380 -0.460 0.476
H20 -1.658 -1.236 -0.799 -3.458 1.711 1.059
H21 -0.980 -2.717 -1.360 -0.495 -1.245 -0.399
H22 1.018 -1.454 2.762 -0.151 -0.042 0.607
H23 2.020 -0.547 1.690 -0.762 -0.265 -0.216
H24 -0.093 0.765 3.498 2.395 0.368 -0.871
H25 1.715 0.875 3.714 0.762 -0.197 1.008
H26 0.991 3.894 2.255 -0.039 -0.742 0.162